## Deprotonation enthalpies of NC(=O)CC=COc1ccccc1 (calculated, isolated molecules, 298.15 K, machine-learned potential, ±0.6 kcal/mol)

ion formed: atom; deprotonation enthalpy (kcal/mol)
[NH-]C(=O)CC=COc1ccccc1: N; 357.9
NC(=O)[CH-]C=COc1ccccc1: C; 359.0